Bonds broken and formed, calculated (isolated molecules, 298.15 K, bond dissociation enthalpies in kcal/mol, from a machine-learned potential, ±0.6 kcal/mol):

O=C(OCCl)c1cccc(O)c1 + OO → OOCCl + O=C(O)c1cccc(O)c1; broken O-C in O=C(OCCl)c1cccc(O)c1 96.8, O-O in OO 50.1; formed O-O in OOCCl 43.9, C-O in O=C(O)c1cccc(O)c1 109.7; ΔH 146.9 - 153.6 = -6.7 kcal/mol